Bond dissociation enthalpies, computed (gas phase, 298.15 K, from a machine-learned potential, ±2 kJ/mol)

**C=CC(CC(=O)O)SC=CO**

bond: radicals formed, bond dissociation enthalpy (kJ/mol)
C-S: C=C[CH]CC(=O)O + OC=C[S], 199
C-C: C=C[CH]SC=CO + [CH2]C(=O)O, 294
C-H: C=C[C](CC(=O)O)SC=CO + [H], 339
O-H: C=CC(CC(=O)O)SC=C[O] + [H], 343
C-S: C=CC([S])CC(=O)O + [CH]=CO, 389
C-C: [CH2]C(C=C)SC=CO + O=[C]O, 390
C-C: [CH]=C + O=C(O)C[CH]SC=CO, 392
C-H: C=CC([CH]C(=O)O)SC=CO + [H], 393
C-H: C=CC(CC(=O)O)S[C]=CO + [H], 448
C-H: C=[C]C(CC(=O)O)SC=CO + [H], 458
C-H: C=CC(CC(=O)O)SC=[C]O + [H], 460
C-O: C=CC(C[C]=O)SC=CO + [OH], 464
O-H: C=CC(CC([O])=O)SC=CO + [H], 466
C-H: [CH]=CC(CC(=O)O)SC=CO + [H], 468
C-O: [CH]=CSC(C=C)CC(=O)O + [OH], 480

**C=CC(CC)SC=Cc1ccco1**

C-S: C=C[CH]CC + [S]C=Cc1ccco1, 207
C-C: C=C[CH]SC=Cc1ccco1 + [CH2]C, 299
C-H: C=C[C](CC)SC=Cc1ccco1 + [H], 339
C-S: C=CC([S])CC + [CH]=Cc1ccco1, 373
C-C: [CH2]C(C=C)SC=Cc1ccco1 + [CH3], 375
C-C: [CH]=C + CC[CH]SC=Cc1ccco1, 396
C-H: C=CC([CH]C)SC=Cc1ccco1 + [H], 411
C-H: [CH2]CC(C=C)SC=Cc1ccco1 + [H], 424
C-H: C=CC(CC)S[C]=Cc1ccco1 + [H], 436
C-H: C=CC(CC)SC=[C]c1ccco1 + [H], 439
C-H: C=[C]C(CC)SC=Cc1ccco1 + [H], 459
C-H: [CH]=CC(CC)SC=Cc1ccco1 + [H], 466
C-H: C=CC(CC)SC=Cc1[c]cco1 + [H], 498
C-H: C=CC(CC)SC=Cc1cc[c]o1 + [H], 501
C-H: C=CC(CC)SC=Cc1c[c]co1 + [H], 501
C-C: [CH]=CSC(C=C)CC + [c]1ccco1, 531